Electron affinities of radicals, computed (isolated molecules, 298.15 K, machine-learned potential, ±0.6 kcal/mol)

radical,anion,electron affinity (kcal/mol)
[CH2]C(=O)OCNc1cccc(F)c1,[CH2-]C(=O)OCNc1cccc(F)c1,49.9
CC(=O)OC[N]c1cccc(F)c1,CC(=O)OC[N-]c1cccc(F)c1,53.7